Computed isomers (isolated molecules, 298.15 K, ±1.1 kJ/mol):

**C6H11NO**

isomer: enthalpy above the lowest of these (kJ/mol)
CC[C@H]1C[C@@H]1/C=N\O: 0
CC[C@H]1C[C@H]1/C=N/O: 4
CC[C@H]1C[C@@H]1/C=N/O: 4
CC[C@H]1C[C@H]1/C=N\O: 4

**C6H4F3N5O6**

O=C[C@](O/C=N\O/C=N\O)(Oc1nnon1)C(F)(F)F: 0
O=C[C@](O/C=N/O/C=N\O)(Oc1nnon1)C(F)(F)F: 6
O=C[C@](O/C=N/O/C=N/O)(Oc1nnon1)C(F)(F)F: 8
O=C[C@](O/C=N\O/C=N/O)(Oc1nnon1)C(F)(F)F: 13

**C8H11NO3S**

CS(=O)(=O)[C@@H]1C=C[C@H](C(N)=O)C=C1: 0
CS(=O)(=O)[C@@H]1C=C[C@@H](C(N)=O)C=C1: 9

**C15H21N3O4S**

COC(=O)[C@H]1NCN[C@@H]2[C@H]1SCC[C@H]2Oc1cc(O)ccc1N: 0
COC(=O)[C@H]1NCN[C@H]2[C@@H]1SCC[C@@H]2Oc1cc(O)ccc1N: 6
COC(=O)[C@H]1NCN[C@H]2[C@@H]1SCC[C@H]2Oc1cc(O)ccc1N: 27
COC(=O)[C@H]1NCN[C@H]2[C@H]1SCC[C@H]2Oc1cc(O)ccc1N: 28